Computed electron affinities of radicals (gas phase, 298.15 K, machine-learned potential, ±0.02 eV):

radical            anion               electron affinity (eV)
CC#CC=CB([O])O     CC#CC=CB([O-])O     3.202
N#C[C]1CCC(CO)CC1  N#C[C-]1CCC(CO)CC1  1.423
N#CC1CCC(C[O])CC1  N#CC1CCC(C[O-])CC1  2.252